Bond dissociation enthalpy by substituent (computed, isolated molecules, 298.15 K, from a machine-learned potential, ±2 kJ/mol):

| substituent | molecule | product | bond dissociation enthalpy (kJ/mol) |
| --- | --- | --- | --- |
| phenyl | CC(C)(Cc1ccccc1)Cc1ccccc1 | [CH3] + C[C](Cc1ccccc1)Cc1ccccc1 | 362 |
| formyl | CC(C)(CC=O)Cc1ccccc1 | [CH3] + C[C](CC=O)Cc1ccccc1 | 363 |
| amino | CC(C)(CN)Cc1ccccc1 | [CH3] + C[C](CN)Cc1ccccc1 | 366 |
| fluoro | CC(C)(CF)Cc1ccccc1 | [CH3] + C[C](CF)Cc1ccccc1 | 371 |
| methylsulfonyl | CC(C)(Cc1ccccc1)CS(C)(=O)=O | [CH3] + C[C](Cc1ccccc1)CS(C)(=O)=O | 353 |

| substituent | molecule | product | bond dissociation enthalpy (kJ/mol) |
| --- | --- | --- | --- |
| ethyl | CCC(Cl)c1ccccc1 | CC[CH]Cl + [c]1ccccc1 | 420 |
| fluoro | FC(Cl)c1ccccc1 | F[CH]Cl + [c]1ccccc1 | 429 |
| hydroxy | OC(Cl)c1ccccc1 | O[CH]Cl + [c]1ccccc1 | 414 |
| dimethylphosphino | CP(C)C(Cl)c1ccccc1 | CP(C)[CH]Cl + [c]1ccccc1 | 408 |
| 4-cyanophenyl | N#Cc1ccc(C(Cl)c2ccccc2)cc1 | N#Cc1ccc([CH]Cl)cc1 + [c]1ccccc1 | 366 |